Computed bond strengths (isolated molecules, 298.15 K, ±2 kJ/mol):

**N#Cc1ccc(-c2ccccc2)nc1**

bond: radicals formed, bond dissociation enthalpy (kJ/mol)
C-C: [C]#N + [c]1ccc(-c2ccccc2)nc1, 560
C-C: N#Cc1cc[c]nc1 + phenyl radical ([c]1ccccc1), 483
C-H: N#Cc1[c]cc(-c2ccccc2)nc1 + hydrogen atom ([H]), 476
C-H: N#Cc1c[c]c(-c2ccccc2)nc1 + hydrogen atom ([H]), 469
C-H: N#Cc1ccc(-c2[c]cccc2)nc1 + hydrogen atom ([H]), 466
C-H: N#Cc1ccc(-c2c[c]ccc2)nc1 + hydrogen atom ([H]), 472
C-H: N#Cc1ccc(-c2cc[c]cc2)nc1 + hydrogen atom ([H]), 473
C-H: N#Cc1[c]nc(-c2ccccc2)cc1 + hydrogen atom ([H]), 453

**N#Cc1ccc(Br)cn1**

C-C: [C]#N + Brc1cc[c]nc1, 527
C-Br: N#Cc1cc[c]cn1 + bromine atom ([Br]), 342
C-H: N#Cc1[c]cc(Br)cn1 + hydrogen atom ([H]), 479
C-H: N#Cc1c[c]c(Br)cn1 + hydrogen atom ([H]), 478
C-H: N#Cc1ccc(Br)[c]n1 + hydrogen atom ([H]), 458

**N#Cc1ccc(Br)nc1**

C-C: [C]#N + Brc1cc[c]cn1, 555
C-Br: N#Cc1cc[c]nc1 + bromine atom ([Br]), 324
C-H: N#Cc1[c]cc(Br)nc1 + hydrogen atom ([H]), 478
C-H: N#Cc1c[c]c(Br)nc1 + hydrogen atom ([H]), 481
C-H: N#Cc1[c]nc(Br)cc1 + hydrogen atom ([H]), 459